**Calculated electron affinities of radicals (gas phase, 298.15 K, ±0.6 kcal/mol)**

radical	anion	electron affinity (kcal/mol)
CC(Cl)C[NH]	CC(Cl)C[NH-]	28.1
O=C(OCC1CC1)[C](O)c1ccccc1	O=C(OCC1CC1)[C-](O)c1ccccc1	36.6
O=C(O)[CH]NC(=O)c1cccc(F)c1	O=C(O)[CH-]NC(=O)c1cccc(F)c1	46.9
CC(=O)O[CH]C(=O)N(C)CS(C)(=O)=O	CC(=O)O[CH-]C(=O)N(C)CS(C)(=O)=O	54.3
[CH2]C(=O)OCC(=O)N(C)CS(C)(=O)=O	[CH2-]C(=O)OCC(=O)N(C)CS(C)(=O)=O	58.3
CC(=O)OCC(=O)N(C)[CH]S(C)(=O)=O	CC(=O)OCC(=O)N(C)[CH-]S(C)(=O)=O	58.7
[O]C(C(=O)OCC1CC1)c1ccccc1	O=C(OCC1CC1)C([O-])c1ccccc1	61.2
[C]#CC=C=CCc1ccc(C#N)cc1	[C-]#CC=C=CCc1ccc(C#N)cc1	79.1
COc1c(C(C)(F)N2CC2(C)OC(F)(F)F)ccnc1C([O])=O	COc1c(C(C)(F)N2CC2(C)OC(F)(F)F)ccnc1C(=O)[O-]	87.8
O=C(O)C[N]C(=O)c1cccc(F)c1	O=C(O)C[N-]C(=O)c1cccc(F)c1	91.7
[O]C(=O)CNC(=O)c1cccc(F)c1	O=C([O-])CNC(=O)c1cccc(F)c1	97.8